# Calculated bond dissociation enthalpy by substituent (gas phase, 298.15 K, from a machine-learned potential, ±2 kJ/mol)

{"substituent": "amino", "molecule": "Nc1cccc2cc(S)[nH]c12", "product": "Nc1c[c]cc2cc(S)[nH]c12 + [H]", "bond_dissociation_enthalpy_kj_per_mol": 472}
{"substituent": "tert-butyl", "molecule": "CC(C)(C)c1cccc2cc(S)[nH]c12", "product": "CC(C)(C)c1c[c]cc2cc(S)[nH]c12 + [H]", "bond_dissociation_enthalpy_kj_per_mol": 472}
{"substituent": "isopropyl", "molecule": "CC(C)c1cccc2cc(S)[nH]c12", "product": "CC(C)c1c[c]cc2cc(S)[nH]c12 + [H]", "bond_dissociation_enthalpy_kj_per_mol": 472}
{"substituent": "cyclopropyl", "molecule": "Sc1cc2cccc(C3CC3)c2[nH]1", "product": "Sc1cc2c[c]cc(C3CC3)c2[nH]1 + [H]", "bond_dissociation_enthalpy_kj_per_mol": 473}
{"substituent": "methyl", "molecule": "Cc1cccc2cc(S)[nH]c12", "product": "Cc1c[c]cc2cc(S)[nH]c12 + [H]", "bond_dissociation_enthalpy_kj_per_mol": 473}
{"substituent": "aminomethyl", "molecule": "NCc1cccc2cc(S)[nH]c12", "product": "NCc1c[c]cc2cc(S)[nH]c12 + [H]", "bond_dissociation_enthalpy_kj_per_mol": 473}
{"substituent": "mercapto", "molecule": "Sc1cc2cccc(S)c2[nH]1", "product": "Sc1cc2c[c]cc(S)c2[nH]1 + [H]", "bond_dissociation_enthalpy_kj_per_mol": 473}
{"substituent": "ethynyl", "molecule": "C#Cc1cccc2cc(S)[nH]c12", "product": "C#Cc1c[c]cc2cc(S)[nH]c12 + [H]", "bond_dissociation_enthalpy_kj_per_mol": 474}
{"substituent": "acetoxy", "molecule": "CC(=O)Oc1cccc2cc(S)[nH]c12", "product": "CC(=O)Oc1c[c]cc2cc(S)[nH]c12 + [H]", "bond_dissociation_enthalpy_kj_per_mol": 475}
{"substituent": "carboxy", "molecule": "O=C(O)c1cccc2cc(S)[nH]c12", "product": "O=C(O)c1c[c]cc2cc(S)[nH]c12 + [H]", "bond_dissociation_enthalpy_kj_per_mol": 475}
{"substituent": "methylsulfonyl", "molecule": "CS(=O)(=O)c1cccc2cc(S)[nH]c12", "product": "CS(=O)(=O)c1c[c]cc2cc(S)[nH]c12 + [H]", "bond_dissociation_enthalpy_kj_per_mol": 476}
{"substituent": "trifluoromethyl", "molecule": "FC(F)(F)c1cccc2cc(S)[nH]c12", "product": "FC(F)(F)c1c[c]cc2cc(S)[nH]c12 + [H]", "bond_dissociation_enthalpy_kj_per_mol": 476}